**Calculated isomers (gas phase, 298.15 K)**

**C11H22BN5O5SSi (±1.4 kJ/mol)**

{"isomer": "CC(=O)NC[Si](C)(C)[C@H](NO)[C@@H](C)OB(O)c1nnc(C(N)=O)s1", "enthalpy_above_the_lowest_of_these_kj_per_mol": 0}
{"isomer": "CC(=O)NC[Si](C)(C)[C@H](NO)[C@H](C)OB(O)c1nnc(C(N)=O)s1", "enthalpy_above_the_lowest_of_these_kj_per_mol": 20}

**C15H23N7O (±1.4 kJ/mol)**

{"isomer": "CO[C@H](c1ccn[nH]1)[C@@H](C)c1cnc(C[C@@H]2CN(C)CN2)nn1", "enthalpy_above_the_lowest_of_these_kj_per_mol": 0}
{"isomer": "CO[C@H](c1ccn[nH]1)[C@H](C)c1cnc(C[C@H]2CN(C)CN2)nn1", "enthalpy_above_the_lowest_of_these_kj_per_mol": 8}
{"isomer": "CO[C@H](c1ccn[nH]1)[C@H](C)c1cnc(C[C@@H]2CN(C)CN2)nn1", "enthalpy_above_the_lowest_of_these_kj_per_mol": 15}
{"isomer": "CO[C@H](c1ccn[nH]1)[C@@H](C)c1cnc(C[C@H]2CN(C)CN2)nn1", "enthalpy_above_the_lowest_of_these_kj_per_mol": 19}

**C7H12N4OSi (±1 kJ/mol)**

{"isomer": "C[Si](C)(C/C=N\\O)c1ncncn1", "enthalpy_above_the_lowest_of_these_kj_per_mol": 0}
{"isomer": "C[Si](C)(C/C=N/O)c1ncncn1", "enthalpy_above_the_lowest_of_these_kj_per_mol": 6}

**C10H9F2NO3 (±1.1 kJ/mol)**

{"isomer": "O=[N+]([O-])c1ccc(C/C(O)=C/C(F)F)cc1", "enthalpy_above_the_lowest_of_these_kj_per_mol": 0}
{"isomer": "O=[N+]([O-])c1ccc(C/C(O)=C\\C(F)F)cc1", "enthalpy_above_the_lowest_of_these_kj_per_mol": 8}

**C5H6ClNO3 (±1.9 kJ/mol)**

{"isomer": "NC(=O)[C@H]1COC(=O)[C@@H]1Cl", "enthalpy_above_the_lowest_of_these_kj_per_mol": 0}
{"isomer": "N#C[C@](O)(CCl)CC(=O)O", "enthalpy_above_the_lowest_of_these_kj_per_mol": 44}
{"isomer": "NC(=O)/C=C/C(=O)OCCl", "enthalpy_above_the_lowest_of_these_kj_per_mol": 52}
{"isomer": "N#C[C@](O)(CCCl)C(=O)O", "enthalpy_above_the_lowest_of_these_kj_per_mol": 62}
{"isomer": "CC(=O)O[C@](O)(C#N)CCl", "enthalpy_above_the_lowest_of_these_kj_per_mol": 75}
{"isomer": "COC(=O)C[C@](O)(Cl)C#N", "enthalpy_above_the_lowest_of_these_kj_per_mol": 93}
{"isomer": "COC(=O)[C@](O)(C#N)CCl", "enthalpy_above_the_lowest_of_these_kj_per_mol": 107}
{"isomer": "O=C(/C=C/CCl)C[N+](=O)[O-]", "enthalpy_above_the_lowest_of_these_kj_per_mol": 400}
{"isomer": "O=C[C@H](/C=C\\[N+](=O)[O-])CCl", "enthalpy_above_the_lowest_of_these_kj_per_mol": 420}
{"isomer": "C=CO[C@H](Cl)/C=C/[N+](=O)[O-]", "enthalpy_above_the_lowest_of_these_kj_per_mol": 481}
{"isomer": "C=C(CO/C=C\\Cl)[N+](=O)[O-]", "enthalpy_above_the_lowest_of_these_kj_per_mol": 493}
{"isomer": "C=C[C@H](O/C=C\\Cl)[N+](=O)[O-]", "enthalpy_above_the_lowest_of_these_kj_per_mol": 496}

**C7H12BrNO (±0.8 kJ/mol)**

{"isomer": "CC(C)(C)[C@H]1C(=O)N[C@@H]1Br", "enthalpy_above_the_lowest_of_these_kj_per_mol": 0}
{"isomer": "CC(C)(C)[C@H]1C(=O)N[C@H]1Br", "enthalpy_above_the_lowest_of_these_kj_per_mol": 16}

**C8H8BFO2 (±2 kJ/mol)**

{"isomer": "OB(O)/C=C/c1ccc(F)cc1", "enthalpy_above_the_lowest_of_these_kj_per_mol": 0}
{"isomer": "OB(O)c1cccc(/C=C\\F)c1", "enthalpy_above_the_lowest_of_these_kj_per_mol": 8}
{"isomer": "O=C(O)BCc1ccc(F)cc1", "enthalpy_above_the_lowest_of_these_kj_per_mol": 278}

**C11H14N2O (±1 kJ/mol)**

{"isomer": "O/N=C(\\Cc1ccncc1)C1CCC1", "enthalpy_above_the_lowest_of_these_kj_per_mol": 0}
{"isomer": "O/N=C(/Cc1ccncc1)C1CCC1", "enthalpy_above_the_lowest_of_these_kj_per_mol": 2}